# Tautomers (computed, gas phase, 298.15 K, ±3 kJ/mol)

tautomer A	tautomer B	ΔH (A to B) (kJ/mol)	ΔG (A to B) (kJ/mol)
COC(O)=C(NC(C)=O)NC(=O)c1ccccc1	COC(=O)C(NC(C)=O)NC(=O)c1ccccc1	-85	-86
COC(O)=C(N=C(O)c1ccccc1)NC(C)=O	COC(=O)C(NC(C)=O)NC(=O)c1ccccc1	-133	-136
C=C(O)NC(N=C(O)c1ccccc1)C(=O)OC	COC(=O)C(NC(C)=O)NC(=O)c1ccccc1	-159	-163
COC(=O)C(N=C(C)O)N=C(O)c1ccccc1	COC(=O)C(NC(C)=O)NC(=O)c1ccccc1	-94	-99
C=C(O)Nc1cccc(S(=O)(=O)NC)c1	CNS(=O)(=O)c1cccc(NC(C)=O)c1	-104	-106
CNS(=O)(=O)c1cccc(N=C(C)O)c1	CNS(=O)(=O)c1cccc(NC(C)=O)c1	-39	-41
OC(OC1CCCN(C(F)F)CC1)=C1CCCN1	O=C(OC1CCCN(C(F)F)CC1)C1CCCN1	-111	-110
COC(O)=C1CCN(N(C)C)C1	COC(=O)C1CCN(N(C)C)C1	-114	-112